**Electron affinities of radicals, calculated (isolated molecules, 298.15 K, machine-learned potential, ±1.6 kJ/mol)**

radical: anion, electron affinity (kJ/mol)
CC(=N)[O]: CC(=N)[O-], 263.5
CC(=N)[S]: CC(=N)[S-], 262.7
[CH2]S(=O)(=O)C(C)=N: [CH2-]S(=O)(=O)C(C)=N, 258.7